Calculated proton affinities of [N-]=[N+]=NCCN (gas phase, 298.15 K, ±1.8 kJ/mol):

| ion formed | atom | proton affinity (kJ/mol) |
| --- | --- | --- |
| [N-]=[N+]=NCC[NH3+] | N | 908 |